Proton affinities (computed, gas phase, 298.15 K, from a machine-learned potential, ±0.5 kcal/mol):

COc1cccc(C#N)c1:

ion formed	atom	proton affinity (kcal/mol)
COc1cccc(C#[NH+])c1	N	196.1
C[OH+]c1cccc(C#N)c1	O	177.2

CS(=O)(=O)C(O)C(=O)CO:

ion formed	atom	proton affinity (kcal/mol)
CS(=O)(=[OH+])C(O)C(=O)CO	O	195.2
CS(=O)(=O)C(O)C(=O)C[OH2+]	O	191.8
CS(=O)(=O)C(O)C(=[OH+])CO	O	189.3
CS(=O)(=O)C([OH2+])C(=O)CO	O	185.7